Conformers of O=C(O)C1CCN(c2ccccc2)CC1, computed (isolated molecules, atoms numbered as in the SMILES, hydrogens last, from a machine-learned potential, ±0.1 kcal/mol)

| conformer | shape | energy above the lowest (kcal/mol) |
| --- | --- | --- |
| 1 | O1-C2-O3-H16 0°; O1-C2-C4-C5 8°; C6-N7-C8-C9 123° | 0.00 |
| 2 | O1-C2-O3-H16 0°; O1-C2-C4-C5 11°; C6-N7-C8-C9 164° | 4.55 |
| 3 | O1-C2-O3-H16 -179°; O1-C2-C4-C5 16°; C6-N7-C8-C9 9° | 5.21 |
| 4 | O1-C2-O3-H16 175°; O1-C2-C4-C5 131°; C6-N7-C8-C9 163° | 5.41 |